**Enthalpies of homolysis (calculated, gas phase, 298.15 K, some bonds left out, ±0.02 eV)**

CC(C)(C)c1ccc([N+](=O)[O-])cc1:

bond	radicals formed	enthalpy of homolysis (eV)
C-C	methyl radical, [CH3] + C[C](C)c1ccc([N+](=O)[O-])cc1	3.242
C-C	tert-butyl radical, C[C](C)C + O=[N+]([O-])c1cc[c]cc1	4.319
C-H	[CH2]C(C)(C)c1ccc([N+](=O)[O-])cc1 + hydrogen atom, [H]	4.430
C-H	CC(C)(C)c1[c]cc([N+](=O)[O-])cc1 + hydrogen atom, [H]	4.859
C-H	CC(C)(C)c1c[c]c([N+](=O)[O-])cc1 + hydrogen atom, [H]	4.996
C-N	CC(C)(C)c1cc[c]cc1 + O=[N+][O-]	3.237

CC(C)(C)c1ccc([Si](C)(C)C)cc1:

bond	radicals formed	enthalpy of homolysis (eV)
C-C	tert-butyl radical, C[C](C)C + C[Si](C)(C)c1cc[c]cc1	4.255
C-Si	CC(C)(C)c1cc[c]cc1 + C[Si](C)C	4.486
C-Si	C[Si](C)c1ccc(C(C)(C)C)cc1 + methyl radical, [CH3]	3.958
C-H	[CH2]C(C)(C)c1ccc([Si](C)(C)C)cc1 + hydrogen atom, [H]	4.435
C-H	CC(C)(C)c1[c]cc([Si](C)(C)C)cc1 + hydrogen atom, [H]	4.806
C-H	CC(C)(C)c1c[c]c([Si](C)(C)C)cc1 + hydrogen atom, [H]	4.784
C-H	[CH2][Si](C)(C)c1ccc(C(C)(C)C)cc1 + hydrogen atom, [H]	4.397